**Computed geometry and vibrations of C=CC(C=C)O/C=C/c1ccc(F)cc1, C13H13FO (gas phase, Å, at the energy minimum)**

28
C=CC(C=C)O/C=C/c1ccc(F)cc1 C13H13FO
C -1.55 0.37 1.83
C 2.86 -1.89 -2.43
H 1.46 -0.81 1.22
H -2.47 -0.50 5.08
F 3.59 -1.44 -4.61
C 1.88 -0.10 -3.73
C -2.33 0.15 3.09
C 2.78 -1.14 -3.59
H -2.88 1.78 -0.12
H 1.84 0.45 -4.65
C 0.51 -0.38 0.93
O -0.24 -0.13 2.03
C -1.84 -0.38 4.21
C 1.04 0.19 -2.66
H 3.56 -2.71 -2.37
C 0.20 -0.17 -0.36
H 2.04 -2.20 -0.48
C 2.01 -1.59 -1.38
H -0.81 -0.71 4.27
H -0.72 0.33 -0.63
C -1.53 1.84 1.49
C 1.09 -0.53 -1.46
C -2.25 2.39 0.52
H -0.90 2.45 2.14
H 0.33 1.00 -2.75
H -3.36 0.48 3.04
H -2.25 3.45 0.35
H -2.03 -0.18 1.01

Harmonic vibrations (cm^-1): 30, 38, 61, 80, 99, 117, 156, 189, 201, 254, 312, 347, 361, 396, 422, 426, 436, 494, 528, 570, 634, 644, 647, 702, 724, 810, 816, 827, 856, 887, 906, 945, 951, 954, 960, 973, 980, 1012, 1015, 1031, 1033, 1112, 1130, 1168, 1177, 1192, 1260, 1269, 1301, 1305, 1312, 1322, 1324, 1342, 1362, 1372, 1443, 1448, 1458, 1552, 1634, 1658, 1686, 1691, 1700, 3008, 3139, 3160, 3168, 3174, 3181, 3189, 3197, 3206, 3215, 3216, 3236, 3259
Zero-point energy: 6.099 eV
Entropy at 298.15 K (vibrations below 60 cm^-1 counted as 60): 503.9 J/(mol K)
Rotational constants (GHz): 1.689, 0.224, 0.201